Calculated conformers (gas phase, atoms numbered as in the SMILES, hydrogens last, machine-learned potential, ±0.4 kJ/mol)

**CO[C@@H]1CCC(=O)[C@@H](Cl)C1**

| conformer | shape | relative energy (kJ/mol) |
| --- | --- | --- |
| 1 | C1-O2-C3-C4 -168° | 0.00 |
| 2 | C1-O2-C3-C4 -159° | 0.66 |
| 3 | C1-O2-C3-C4 58° | 10.48 |
| 4 | C1-O2-C3-C4 -65° | 11.97 |
| 5 | C1-O2-C3-C4 -80° | 13.76 |

**CO[C@@H]1CCC(=O)[C@H](Cl)C1**

| conformer | shape | relative energy (kJ/mol) |
| --- | --- | --- |
| 1 | C1-O2-C3-C4 -173° | 0.00 |
| 2 | C1-O2-C3-C4 -163° | 1.26 |
| 3 | C1-O2-C3-C4 -75° | 1.82 |
| 4 | C1-O2-C3-C4 -74° | 4.31 |
| 5 | C1-O2-C3-C4 65° | 9.73 |